**Binding of pairs of molecules, calculated (gas phase, best geometry found, against the relaxed molecules far apart, ±0.004 eV)**

pair	energy gained on contact (eV)
CCC1=CC1 with O=c1cccc[nH]1	0.274
S with FC(F)F	0.097
C=CC(=O)CBr with CC(C)=O	0.252
N#Cc1ccccc1 with [H][H]	0.036
CN(C)[C@@H](O)Cl with c1ccsc1	0.032
C=CC(=C)CCl with Cl	0.187
C[C@@H](O)[S@@](C)=O with ClC(Cl)Cl	0.253
C[C@@H](CF)N=O with CC(=O)O	0.254
C=C[C@@H](O)S with CF	0.214
O[C@@H]1COCO1 with CC(N)=O	0.349
N#C[C@@H](O)CN with CO	0.418
C=CCCOC with Nc1ccccc1	0.277